Deprotonation enthalpies, calculated (gas phase, 298.15 K, ±0.02 eV):

C#CC=CCc1ccc(Cl)cc1

{"ion_formed": "[C-]#CC=CCc1ccc(Cl)cc1", "atom": "C", "deprotonation_enthalpy_ev": 15.901}

O=C=NCC(=O)O

{"ion_formed": "O=C=NCC(=O)[O-]", "atom": "O", "deprotonation_enthalpy_ev": 14.330}
{"ion_formed": "O=C=N[CH-]C(=O)O", "atom": "C", "deprotonation_enthalpy_ev": 15.317}

CSc1c[nH]c(O)n1

{"ion_formed": "CSc1c[nH]c([O-])n1", "atom": "O", "deprotonation_enthalpy_ev": 14.693}
{"ion_formed": "CSc1c[n-]c(O)n1", "atom": "N", "deprotonation_enthalpy_ev": 14.784}